Deprotonation enthalpies (computed, gas phase, 298.15 K, ±2 kJ/mol)

**CC(C)CC(=O)c1cccc(N(C)C)c1**

| ion formed | atom | deprotonation enthalpy (kJ/mol) |
| --- | --- | --- |
| CC(C)[CH-]C(=O)c1cccc(N(C)C)c1 | C | 1509.5 |

**CC(C)CC(=O)c1cccc(O)c1**

| ion formed | atom | deprotonation enthalpy (kJ/mol) |
| --- | --- | --- |
| CC(C)CC(=O)c1cccc([O-])c1 | O | 1431.3 |
| CC(C)[CH-]C(=O)c1cccc(O)c1 | C | 1495.3 |

**CC(C)CC(=O)c1cccc([N+](=O)[O-])c1**

| ion formed | atom | deprotonation enthalpy (kJ/mol) |
| --- | --- | --- |
| CC(C)[CH-]C(=O)c1cccc([N+](=O)[O-])c1 | C | 1460.7 |

**CC(C)CC(=O)c1ccccc1**

| ion formed | atom | deprotonation enthalpy (kJ/mol) |
| --- | --- | --- |
| CC(C)[CH-]C(=O)c1ccccc1 | C | 1503.5 |

**CC(C)c1cccc(C(=O)CBr)c1**

| ion formed | atom | deprotonation enthalpy (kJ/mol) |
| --- | --- | --- |
| CC(C)c1cccc(C(=O)[CH-]Br)c1 | C | 1469.7 |

**CC(C)c1cccc(C(=O)CC#N)c1**

| ion formed | atom | deprotonation enthalpy (kJ/mol) |
| --- | --- | --- |
| CC(C)c1cccc(C(=O)[CH-]C#N)c1 | C | 1402.1 |

**CC(C)c1cccc(C(=O)CCl)c1**

| ion formed | atom | deprotonation enthalpy (kJ/mol) |
| --- | --- | --- |
| CC(C)c1cccc(C(=O)[CH-]Cl)c1 | C | 1470.5 |

**CC(C)c1cccc(C(=O)CF)c1**

| ion formed | atom | deprotonation enthalpy (kJ/mol) |
| --- | --- | --- |
| CC(C)c1cccc(C(=O)[CH-]F)c1 | C | 1494.7 |

**CC(C)c1cccc(C(=O)CO)c1**

| ion formed | atom | deprotonation enthalpy (kJ/mol) |
| --- | --- | --- |
| CC(C)c1cccc(C(=O)[CH-]O)c1 | C | 1481.7 |
| CC(C)c1cccc(C(=O)C[O-])c1 | O | 1528.9 |

**CCC(=O)c1cccc(C#N)c1**

| ion formed | atom | deprotonation enthalpy (kJ/mol) |
| --- | --- | --- |
| C[CH-]C(=O)c1cccc(C#N)c1 | C | 1471.8 |

**CCC(=O)c1cccc(C(=O)OC)c1**

| ion formed | atom | deprotonation enthalpy (kJ/mol) |
| --- | --- | --- |
| C[CH-]C(=O)c1cccc(C(=O)OC)c1 | C | 1496.6 |

**CCC(=O)c1cccc(C(C)(C)C)c1**

| ion formed | atom | deprotonation enthalpy (kJ/mol) |
| --- | --- | --- |
| C[CH-]C(=O)c1cccc(C(C)(C)C)c1 | C | 1513.2 |